**Bond dissociation enthalpies, calculated (isolated molecules, 298.15 K, some bonds left out, from a machine-learned potential, ±0.5 kcal/mol)**

**NCC=CC(=O)CCc1ccccc1**

bond: radicals formed | bond dissociation enthalpy (kcal/mol)
C-H: NCC=CC(=O)CCc1cc[c]cc1 + [H] (hydrogen atom) | 113.0
C-H: NCC=CC(=O)CCc1c[c]ccc1 + [H] (hydrogen atom) | 112.5
C-H: NCC=CC(=O)CCc1[c]cccc1 + [H] (hydrogen atom) | 112.4
C-H: NCC=[C]C(=O)CCc1ccccc1 + [H] (hydrogen atom) | 108.0
C-H: NC[C]=CC(=O)CCc1ccccc1 + [H] (hydrogen atom) | 107.5
C-C: [CH2]CC(=O)C=CCN + [c]1ccccc1 (phenyl radical) | 103.3
N-H: [NH]CC=CC(=O)CCc1ccccc1 + [H] (hydrogen atom) | 101.1
C-C: [CH]=CCN + O=[C]CCc1ccccc1 | 97.4
C-C: [CH2]N + [CH]=CC(=O)CCc1ccccc1 | 94.9
C-H: NCC=CC(=O)[CH]Cc1ccccc1 + [H] (hydrogen atom) | 93.4
C-H: NCC=CC(=O)C[CH]c1ccccc1 + [H] (hydrogen atom) | 89.1
C-C: NCC=C[C]=O + [CH2]Cc1ccccc1 | 84.6
C-C: [CH2]C(=O)C=CCN + [CH2]c1ccccc1 (benzyl radical) | 72.5
C-N: [NH2] (amino radical) + [CH2]C=CC(=O)CCc1ccccc1 | 69.1
C-H: N[CH]C=CC(=O)CCc1ccccc1 + [H] (hydrogen atom) | 69.0

**CC(=O)OC(=O)COc1ccccc1**

C-H: CC(=O)OC(=O)COc1cc[c]cc1 + [H] (hydrogen atom) | 113.9
C-H: CC(=O)OC(=O)COc1c[c]ccc1 + [H] (hydrogen atom) | 112.8
C-H: CC(=O)OC(=O)COc1[c]cccc1 + [H] (hydrogen atom) | 112.8
C-O: CC(=O)OC(=O)C[O] + [c]1ccccc1 (phenyl radical) | 102.1
C-H: [CH2]C(=O)OC(=O)COc1ccccc1 + [H] (hydrogen atom) | 98.9
C-C: [CH3] (methyl radical) + O=[C]OC(=O)COc1ccccc1 | 93.6
C-O: C[C]=O (acetyl radical) + [O]C(=O)COc1ccccc1 | 92.9
C-O: CC([O])=O + O=[C]COc1ccccc1 | 90.6
C-H: CC(=O)OC(=O)[CH]Oc1ccccc1 + [H] (hydrogen atom) | 88.0
C-C: CC(=O)O[C]=O + [CH2]Oc1ccccc1 | 86.0
C-O: [CH2]C(=O)OC(C)=O + [O]c1ccccc1 (phenoxy radical) | 60.7

**N#CCNC(=S)NCl**

C-C: [C]#N + [CH2]NC(=S)NCl | 108.9
N-H: N#CC[N]C(=S)NCl + [H] (hydrogen atom) | 100.0
N-H: N#CCNC(=S)[N]Cl + [H] (hydrogen atom) | 89.5
C-H: N#C[CH]NC(=S)NCl + [H] (hydrogen atom) | 85.4
C-N: N#CCN[C]=S + [NH]Cl | 78.6
C-N: [CH2]C#N + [NH]C(=S)NCl | 72.6
Cl-N: N#CCNC([NH])=S + [Cl] (chlorine atom) | 51.5

**CP(C)C(Cl)COC(F)(F)F**

C-F: CP(C)C(Cl)CO[C](F)F + [F] (fluorine atom) | 128.3
C-O: CP(C)C(Cl)C[O] + F[C](F)F | 104.5
C-H: [CH2]P(C)C(Cl)COC(F)(F)F + [H] (hydrogen atom) | 98.6
C-H: CP(C)C(Cl)[CH]OC(F)(F)F + [H] (hydrogen atom) | 97.4
C-O: [CH2]C(Cl)P(C)C + [O]C(F)(F)F | 96.9
C-H: CP(C)[C](Cl)COC(F)(F)F + [H] (hydrogen atom) | 93.8
C-C: CP(C)[CH]Cl + [CH2]OC(F)(F)F | 84.1
C-Cl: CP(C)[CH]COC(F)(F)F + [Cl] (chlorine atom) | 79.4
C-P: [CH3] (methyl radical) + C[P]C(Cl)COC(F)(F)F | 75.5
C-P: C[P]C + FC(F)(F)OC[CH]Cl | 71.2

**C=Cc1cncc(SC)c1**

C-C: [CH]=C (vinyl radical) + CSc1c[c]cnc1 | 116.2
C-H: C=Cc1[c]c(SC)cnc1 + [H] (hydrogen atom) | 112.2
C-H: [CH]=Cc1cncc(SC)c1 + [H] (hydrogen atom) | 112.1
C-H: C=Cc1[c]ncc(SC)c1 + [H] (hydrogen atom) | 106.7
C-H: C=Cc1cn[c]c(SC)c1 + [H] (hydrogen atom) | 106.4
C-H: C=[C]c1cncc(SC)c1 + [H] (hydrogen atom) | 103.6
C-H: [CH2]Sc1cncc(C=C)c1 + [H] (hydrogen atom) | 94.2
C-S: C=Cc1c[c]cnc1 + C[S] | 86.2
C-S: C=Cc1cncc([S])c1 + [CH3] (methyl radical) | 67.6